## Computed conformers of C=C[C@@H]1CC[C@@H](SC)[C@@H](CO)C1 (isolated molecules, atoms numbered as in the SMILES, hydrogens last, from a machine-learned potential, ±0.004 eV)

{"conformer": "1", "shape": "C1-C2-C3-C4 122°; C5-C6-S7-C8 -170°; C6-C9-C10-O11 -81°; C9-C10-O11-H28 67°; C2 on C3 equatorial; S7 on C6 equatorial; C10 on C9 axial", "delta_e_ev": 0.000}
{"conformer": "2", "shape": "C1-C2-C3-C4 -10°; C5-C6-S7-C8 -78°; C6-C9-C10-O11 80°; C9-C10-O11-H28 -63°; C2 on C3 axial; S7 on C6 axial; C10 on C9 equatorial", "delta_e_ev": 0.053}
{"conformer": "3", "shape": "C1-C2-C3-C4 -120°; C5-C6-S7-C8 -80°; C6-C9-C10-O11 79°; C9-C10-O11-H28 -63°; C2 on C3 axial; S7 on C6 axial; C10 on C9 equatorial", "delta_e_ev": 0.067}
{"conformer": "4", "shape": "C1-C2-C3-C4 135°; C5-C6-S7-C8 -80°; C6-C9-C10-O11 -57°; C9-C10-O11-H28 170°; C2 on C3 axial; S7 on C6 axial; C10 on C9 equatorial", "delta_e_ev": 0.080}
{"conformer": "5", "shape": "C1-C2-C3-C4 122°; C5-C6-S7-C8 -74°; C6-C9-C10-O11 -178°; C9-C10-O11-H28 67°; C2 on C3 equatorial; S7 on C6 equatorial; C10 on C9 axial", "delta_e_ev": 0.100}